Calculated conformers (gas phase, atoms numbered as in the SMILES, hydrogens last, from a machine-learned potential, ±0.4 kJ/mol):

Clc1nc2ccc(C3CC3)cc2[nH]1:

conformer,shape,energy above the lowest (kJ/mol)
1,C6-C7-C8-C9 -144°,0.00
2,C6-C7-C8-C9 127°,2.37

Clc1nc2ccc(Cc3ccccc3)cc2[nH]1:

conformer,shape,energy above the lowest (kJ/mol)
1,C6-C7-C8-C9 122°; C7-C8-C9-C10 118°,0.00
2,C6-C7-C8-C9 64°; C7-C8-C9-C10 -139°,0.14
3,C6-C7-C8-C9 66°; C7-C8-C9-C10 65°,0.37
4,C6-C7-C8-C9 -97°; C7-C8-C9-C10 17°,1.05